Computed reaction thermochemistry (isolated molecules, 298.15 K, from a machine-learned potential, ±0.6 kcal/mol):

{"reaction": "O=C(NCS)NCS + ClCl = O=C(NCS)NC(S)Cl + Cl", "heat_of_reaction_kcal_per_mol": -26.5}
{"reaction": "O=C(NCS)NCS + O = NCS + O=C(O)NCS", "heat_of_reaction_kcal_per_mol": 4.2}
{"reaction": "O=C(NCS)NC[N+](=O)[O-] + O = NCS + O=C(O)NC[N+](=O)[O-]", "heat_of_reaction_kcal_per_mol": 4.5}
{"reaction": "O=C(NCS)NC[N+](=O)[O-] + ClCl = O=C(NC[N+](=O)[O-])NC(S)Cl + Cl", "heat_of_reaction_kcal_per_mol": -26.0}